# Electron affinities of radicals, calculated (isolated molecules, 298.15 K, ±2 kJ/mol)

radical                      anion                         electron affinity (kJ/mol)
CSc1cc(S([NH])(=O)=O)n[nH]1  CSc1cc(S([NH-])(=O)=O)n[nH]1  330
CSC1=CC(S(N)(=O)=O)=N[N]1    CSc1cc(S(N)(=O)=O)n[n-]1      348